## Reaction enthalpies from bond strengths, calculated (isolated molecules, 298.15 K, bond dissociation enthalpies in kcal/mol, ±0.6 kcal/mol)

FC(F)(F)c1ccc2cccnc2c1 + OO → OC(F)(F)F + Oc1ccc2cccnc2c1; broken C-C in FC(F)(F)c1ccc2cccnc2c1 110.4, O-O in OO 50.1; formed C-O in OC(F)(F)F 114.6, C-O in Oc1ccc2cccnc2c1 112.4; ΔH 160.5 - 227.0 = -66.5 kcal/mol

Fc1ccc2ccc(-c3ccccc3)cc2n1 + Cl → Fc1ccc2ccc(-c3ccccc3)c(Cl)c2n1 + [H][H]; broken C-H in Fc1ccc2ccc(-c3ccccc3)cc2n1 115.1, Cl-H in Cl 103.0; formed C-Cl in Fc1ccc2ccc(-c3ccccc3)c(Cl)c2n1 95.0, H-H in [H][H] 104.1; ΔH 218.1 - 199.1 = 19.0 kcal/mol

Fc1ccc2ccc(S)cc2n1 + CCl → C + Fc1ccc2cc(Cl)c(S)cc2n1; broken H-C in Fc1ccc2ccc(S)cc2n1 113.6, C-Cl in CCl 83.6; formed H-C in C 104.7, C-Cl in Fc1ccc2cc(Cl)c(S)cc2n1 96.7; ΔH 197.2 - 201.4 = -4.2 kcal/mol

Fc1ccc2ccccc2n1 + C → Cc1ccc2ccc(F)nc2c1 + [H][H]; broken C-H in Fc1ccc2ccccc2n1 112.9, C-H in C 104.7; formed C-C in Cc1ccc2ccc(F)nc2c1 104.0, H-H in [H][H] 104.1; ΔH 217.6 - 208.1 = 9.5 kcal/mol